# Enthalpies of isomers, calculated (isolated molecules, 298.15 K)

## C11H6N6 (±0.7 kcal/mol)

isomer: relative enthalpy (kcal/mol)
- C(#Cc1cncc2cncnc12)c1nnc[nH]1: 0.0
- C(#Cc1nn[nH]n1)c1cc2cnccc2cn1: 17.9

## C12H16N2O (±0.2 kcal/mol)

- CN(C)c1cccc(/C=C/CC(N)=O)c1: 0.0
- CN(C)c1cccc(/C=C\CC(N)=O)c1: 0.6

## C6H5N5O2S (±0.2 kcal/mol)

- N#CO/N=C/c1nsnc1C/C=N\O: 0.0
- N#CO/N=C/c1nsnc1C/C=N/O: 0.1
- N#CO/N=C\c1nsnc1C/C=N/O: 3.5
- N#CO/N=C\c1nsnc1C/C=N\O: 3.9

## C7H15NO3S (±0.5 kcal/mol)

- CN(/C=C/CCO)CS(C)(=O)=O: 0.0
- CON1CCC(S(C)(=O)=O)CC1: 15.4

## C5H9B2F2NO7 (±0.3 kcal/mol)

- O=C(O)N(OB(O)OB(O)O)[C@@]1(F)CC[C@@H]1F: 0.0
- O=C(O)N(OB(O)OB(O)O)[C@@]1(F)CC[C@H]1F: 1.7

## C7H9NO4 (±0.2 kcal/mol)

- CC(=O)CC(=O)/N=C\CC(=O)O: 0.0
- CC(=O)CC(=O)/N=C/CC(=O)O: 1.2

## C11H18O3 (±0.2 kcal/mol)

- C=C[C@@H](COC)OC/C=C\CC(C)=O: 0.0
- C=C[C@@H](COC)OC/C=C/CC(C)=O: 0.7

## C3H4BrFO (±0.3 kcal/mol)

- O=C(Br)CCF: 0.0
- O=C(CF)CBr: 9.3
- F/C=C\OCBr: 31.6